Reaction energies (calculated, isolated molecules, 298.15 K, ±4 kJ/mol):

reaction,type,ΔH (kJ/mol),ΔG (kJ/mol),log10 K
CCc1ccc2ccc(C(=O)O)nc2c1 + ClCl → O=C(O)c1ccc2ccc(CCCl)cc2n1 + Cl,chlorination of a saturated carbon,-117.1,-114.7,20.1
CCc1ccc2ccc(C(=O)O)nc2c1 + C → CCc1ccc2ccc(C)nc2c1 + O=CO,exchange of groups with methane,38.9,26.2,-4.6
CCc1ccc2ccc(C(=O)O)nc2c1 + CO → CCc1ccc2ccc(C(=O)OC)nc2c1 + O,esterification with methanol,-5.1,-1.1,0.2
CCc1ccc2ccc(C(=O)O)nc2c1 + ClCl → CC(Cl)c1ccc2ccc(C(=O)O)nc2c1 + Cl,chlorination of a saturated carbon,-123.9,-120.1,21.0
CCc1ccc2ccc(C(C)(C)C)cc2n1 + ClCl → CCc1nc2cc(C(C)(C)C)ccc2cc1Cl + Cl,chlorination of the aromatic ring,-121.9,-118.3,20.7
CCc1ccc2ccc(C(C)(C)C)cc2n1 + O[N+](=O)[O-] → CCc1nc2cc(C(C)(C)C)ccc2cc1[N+](=O)[O-] + O,nitration of the aromatic ring with nitric acid,-113.0,-105.0,18.4
CCc1ccc2ccc(C(C)(C)C)cc2n1 + ClCl → CCc1ccc2ccc(C(C)(C)C)c(Cl)c2n1 + Cl,chlorination of the aromatic ring,-95.8,-92.0,16.1
CCc1ccc2ccc(C(C)(C)C)cc2n1 + ClCl → CC(Cl)c1ccc2ccc(C(C)(C)C)cc2n1 + Cl,chlorination of a saturated carbon,-124.7,-120.6,21.1
CCc1ccc2ccc(C(C)=O)nc2c1 + NO → CCc1ccc2ccc(C(C)=NO)nc2c1 + O,oxime formation,-36.2,-25.2,4.4
CCc1ccc2ccc(C(C)=O)nc2c1 + O[N+](=O)[O-] → CCc1cc2nc(C(C)=O)ccc2cc1[N+](=O)[O-] + O,nitration of the aromatic ring with nitric acid,-111.6,-103.8,18.2
CCc1ccc2ccc(C(C)=O)nc2c1 + ClCl → CC(=O)c1ccc2ccc(C(C)Cl)cc2n1 + Cl,chlorination of a saturated carbon,-125.4,-121.3,21.3
CCc1ccc2ccc(C(C)=O)nc2c1 + O → CCc1ccc2ccc(C(C)(O)O)nc2c1,hydration of the carbonyl group,-18.8,31.0,-5.4
CCc1ccc2ccc(C(F)(F)F)cc2n1 + ClCl → CCc1ccc2cc(Cl)c(C(F)(F)F)cc2n1 + Cl,chlorination of the aromatic ring,-107.4,-104.3,18.3
CCc1ccc2ccc(C(F)(F)F)cc2n1 + ClCl → CC(Cl)c1ccc2ccc(C(F)(F)F)cc2n1 + Cl,chlorination of a saturated carbon,-124.9,-120.8,21.2
CCc1ccc2ccc(C(F)(F)F)cc2n1 + O[N+](=O)[O-] → CCc1ccc2cc([N+](=O)[O-])c(C(F)(F)F)cc2n1 + O,nitration of the aromatic ring with nitric acid,-91.4,-84.2,14.7
CCc1ccc2ccc(C(F)(F)F)cc2n1 + O[N+](=O)[O-] → CCc1nc2cc(C(F)(F)F)ccc2cc1[N+](=O)[O-] + O,nitration of the aromatic ring with nitric acid,-104.9,-97.6,17.1
CCc1ccc2ccc(C(F)(F)F)nc2c1 + ClCl → CCc1cc2nc(C(F)(F)F)ccc2cc1Cl + Cl,chlorination of the aromatic ring,-122.2,-118.5,20.8
CCc1ccc2ccc(C(F)(F)F)nc2c1 + O[N+](=O)[O-] → CCc1cc2nc(C(F)(F)F)ccc2cc1[N+](=O)[O-] + O,nitration of the aromatic ring with nitric acid,-110.0,-102.5,18.0
CCc1ccc2ccc(C(F)(F)F)nc2c1 + ClCl → CC(Cl)c1ccc2ccc(C(F)(F)F)nc2c1 + Cl,chlorination of a saturated carbon,-124.7,-120.8,21.2
CCc1ccc2ccc(C(F)(F)F)nc2c1 + ClCl → FC(F)(F)c1ccc2ccc(CCCl)cc2n1 + Cl,chlorination of a saturated carbon,-118.2,-114.2,20.0
CCc1ccc2ccc(C(N)=O)cc2n1 + C → CC + Cc1ccc2ccc(C(N)=O)cc2n1,exchange of groups with methane,10.4,4.9,-0.9
CCc1ccc2ccc(C(N)=O)cc2n1 + O[N+](=O)[O-] → CCc1cc([N+](=O)[O-])c2ccc(C(N)=O)cc2n1 + O,nitration of the aromatic ring with nitric acid,-104.4,-98.6,17.3
CCc1ccc2ccc(C(N)=O)cc2n1 + O → CCc1ccc2ccc(C(=O)O)cc2n1 + N,hydrolysis of the C(=O)-N bond,1.6,2.4,-0.4
CCc1ccc2ccc(C(N)=O)cc2n1 + ClCl → CC(Cl)c1ccc2ccc(C(N)=O)cc2n1 + Cl,chlorination of a saturated carbon,-125.6,-121.6,21.3
CCc1ccc2ccc(C(N)=O)nc2c1 + ClCl → CCc1ccc2ccc(C(N)=O)nc2c1Cl + Cl,chlorination of the aromatic ring,-118.2,-114.6,20.1
CCc1ccc2ccc(C(N)=O)nc2c1 + O[N+](=O)[O-] → CCc1ccc2c([N+](=O)[O-])cc(C(N)=O)nc2c1 + O,nitration of the aromatic ring with nitric acid,-102.8,-97.1,17.0
CCc1ccc2ccc(C(N)=O)nc2c1 + O[N+](=O)[O-] → CCc1cc([N+](=O)[O-])c2ccc(C(N)=O)nc2c1 + O,nitration of the aromatic ring with nitric acid,-109.9,-103.9,18.2
CCc1ccc2ccc(C(N)=O)nc2c1 + ClCl → NC(=O)c1ccc2ccc(CCCl)cc2n1 + Cl,chlorination of a saturated carbon,-118.6,-116.1,20.3
CCc1ccc2ccc(C)cc2n1 + ClCl → Cc1ccc2ccc(C(C)Cl)nc2c1 + Cl,chlorination of a saturated carbon,-126.8,-123.0,21.5
CCc1ccc2ccc(C)cc2n1 + ClCl → CCc1ccc2ccc(CCl)cc2n1 + Cl,chlorination of a saturated carbon,-113.1,-109.7,19.2
CCc1ccc2ccc(C)cc2n1 + C → CC + Cc1ccc2ccc(C)nc2c1,exchange of groups with methane,10.7,4.8,-0.8
CCc1ccc2ccc(C)cc2n1 + O[N+](=O)[O-] → CCc1ccc2c([N+](=O)[O-])cc(C)cc2n1 + O,nitration of the aromatic ring with nitric acid,-114.9,-109.3,19.1